Computed conformers (gas phase, atoms numbered as in the SMILES, hydrogens last, machine-learned potential, ±0.4 kJ/mol)

c1c[nH]c(NC[C@@H]2CCC[C@@H]3CCCCCC[C@@H]32)n1:

conformer: shape | energy above the lowest (kJ/mol)
- 1: N3-C4-N5-C6 55°; C4-N5-C6-C7 57°; N5-C6-C7-C8 -170° | 0.00
- 2: N3-C4-N5-C6 36°; C4-N5-C6-C7 59°; N5-C6-C7-C8 178° | 0.38
- 3: N3-C4-N5-C6 -43°; C4-N5-C6-C7 -174°; N5-C6-C7-C8 -54° | 0.91
- 4: N3-C4-N5-C6 -39°; C4-N5-C6-C7 -167°; N5-C6-C7-C8 -147° | 1.52
- 5: N3-C4-N5-C6 175°; C4-N5-C6-C7 -177°; N5-C6-C7-C8 -170° | 1.92

c1c[nH]c(OC[C@@H]2C[C@@H](OCC3CCCCC3)CCN2)c1:

- 1: N3-C4-O5-C6 95°; C4-O5-C6-C7 75°; O5-C6-C7-C8 -180°; C8-C9-O10-C11 -78°; C9-O10-C11-C12 178°; C6 on C7 equatorial; O10 on C9 axial; C11 on C12 axial | 0.00
- 2: N3-C4-O5-C6 68°; C4-O5-C6-C7 -104°; O5-C6-C7-C8 -161°; C8-C9-O10-C11 -176°; C9-O10-C11-C12 60°; C6 on C7 axial; O10 on C9 equatorial; C11 on C12 axial; hydrogen bond N3-H···N20 2.05 Å | 5.72
- 3: N3-C4-O5-C6 169°; C4-O5-C6-C7 -75°; O5-C6-C7-C8 -64°; C8-C9-O10-C11 -80°; C9-O10-C11-C12 166° | 8.79
- 4: N3-C4-O5-C6 -53°; C4-O5-C6-C7 112°; O5-C6-C7-C8 68°; C8-C9-O10-C11 -160°; C9-O10-C11-C12 176°; hydrogen bond N3-H···N20 2.17 Å | 13.97

c1c[nH]c(OC[C@@H]2C[C@H](OCC3CCCCC3)CCN2)c1:

- 1: N3-C4-O5-C6 178°; C4-O5-C6-C7 -79°; O5-C6-C7-C8 -64°; C8-C9-O10-C11 68°; C9-O10-C11-C12 170°; C6 on C7 equatorial; O10 on C9 equatorial; C11 on C12 equatorial | 0.00
- 2: N3-C4-O5-C6 179°; C4-O5-C6-C7 91°; O5-C6-C7-C8 48°; C8-C9-O10-C11 156°; C9-O10-C11-C12 159°; hydrogen bond N20-H···O10 2.25 Å | 19.52
- 3: N3-C4-O5-C6 173°; C4-O5-C6-C7 -74°; O5-C6-C7-C8 -50°; C8-C9-O10-C11 77°; C9-O10-C11-C12 112° | 28.56
- 4: N3-C4-O5-C6 172°; C4-O5-C6-C7 -77°; O5-C6-C7-C8 -60°; C8-C9-O10-C11 68°; C9-O10-C11-C12 175° | 34.23
- 5: N3-C4-O5-C6 176°; C4-O5-C6-C7 180°; O5-C6-C7-C8 -169°; C8-C9-O10-C11 120°; C9-O10-C11-C12 -74° | 34.54

c1c[nH]c(SCc2nncs2)c1:

- 1: N3-C4-S5-C6 64°; C4-S5-C6-C7 -89°; S5-C6-C7-N8 59°; hydrogen bond N3-H···N8 2.09 Å | 0.00
- 2: N3-C4-S5-C6 87°; C4-S5-C6-C7 -41°; S5-C6-C7-N8 -77° | 2.26
- 3: N3-C4-S5-C6 100°; C4-S5-C6-C7 -55°; S5-C6-C7-N8 -91° | 3.40
- 4: N3-C4-S5-C6 79°; C4-S5-C6-C7 69°; S5-C6-C7-N8 99° | 8.12
- 5: N3-C4-S5-C6 172°; C4-S5-C6-C7 71°; S5-C6-C7-N8 -142° | 18.19

c1cc(C[C@@]23CCCSC[C@@H]2CCN3)ccn1:

- 1: C2-C3-C4-C5 87°; C3-C4-C5-C6 60° | 0.00
- 2: C2-C3-C4-C5 71°; C3-C4-C5-C6 60° | 5.02
- 3: C2-C3-C4-C5 103°; C3-C4-C5-C6 172° | 7.19
- 4: C2-C3-C4-C5 101°; C3-C4-C5-C6 178° | 7.31
- 5: C2-C3-C4-C5 87°; C3-C4-C5-C6 -67° | 7.31

c1cc(C[C@@]23CCCSC[C@H]2CCN3)ccn1:

- 1: C2-C3-C4-C5 88°; C3-C4-C5-C6 64° | 0.00
- 2: C2-C3-C4-C5 115°; C3-C4-C5-C6 177° | 4.26
- 3: C2-C3-C4-C5 -75°; C3-C4-C5-C6 176° | 12.33
- 4: C2-C3-C4-C5 98°; C3-C4-C5-C6 158° | 13.66
- 5: C2-C3-C4-C5 -106°; C3-C4-C5-C6 51° | 13.92